# Computed reaction energies (isolated molecules, 298.15 K, ±2 to 5 kJ/mol)

reaction: type; heat of reaction (kJ/mol); ΔG (kJ/mol)
CC(=O)C1CCNC2CCCCSC2C1 + CN → CN=C(C)C1CCNC2CCCCSC2C1 + O: imine formation with methylamine; 9.5; 14.0
CC(=O)C1CCNCN1 + CN → CN=C(C)C1CCNCN1 + O: imine formation with methylamine; -5.8; -2.0
CC(=O)C1CCNN1 + ClCl → CC(=O)C1(Cl)CCNN1 + Cl: chlorination of a saturated carbon; -131.9; -130.0
CC(=O)C1CCSC1 + [H][H] → CC(O)C1CCSC1: hydrogenation of the C=O bond; -59.1; -22.9
CC(=O)C1CCSCC1 + [H][H] → CC(O)C1CCSCC1: hydrogenation of the C=O bond; -57.8; -19.1
CC(=O)C1CNC(N)N1 + O → CC(O)(O)C1CNC(N)N1: hydration of the carbonyl group; -29.9; 20.4
CC(=O)C1CNC2(NO)CCNC12 + C → CC + O=CC1CNC2(NO)CCNC12: exchange of groups with methane; 48.7; 44.9
CC(=O)C1COC(C(=O)Nc2ccns2)NC1(Cl)C(C)(C)C + [H][H] → CC(O)C1COC(C(=O)Nc2ccns2)NC1(Cl)C(C)(C)C: hydrogenation of the C=O bond; -60.4; -22.8
CC(=O)C1COC(F)(C(=O)O)N1 + O → CC(O)(O)C1COC(F)(C(=O)O)N1: hydration of the carbonyl group; -42.1; 9.4